Chain link cut from germanium, Ge32H64, heated, 1.5 ps at each temperature, computed:

| temperature (K) | bonds left from before heating | pieces | outcome |
| --- | --- | --- | --- |
| 300 | 100% | 1 | holds its shape |
| 700 | 100% | 1 | bends but holds |
| 1100 | 100% | 1 | holds its shape |
| 1600 | 100% | 1 | holds its shape |
| 2200 | 97% | 1 | bends but holds |


Cross cut from silver, Ag44:

Root-mean-square spreads of the atoms along three axes (Å): as cut 3.5 × 3.5 × 2.9, relaxed 2.7 × 2.4 × 2.3

Energy released: 21.5 eV, error not measured


Fish cut from copper, Cu42:

Root-mean-square spreads of the atoms along three axes (Å): as cut 4.9 × 2.0 × 1.3, relaxed 3.0 × 1.9 × 1.6

Energy released: 13.0 eV, error not measured

As cut (Å):
Cu -10.74 -0.01 -3.57
Cu -10.76 -0.01 3.61
Cu -8.96 0.00 -1.82
Cu -8.99 -0.02 1.81
Cu -8.98 1.79 -3.60
Cu -8.97 1.78 0.01
Cu -9.02 1.76 3.57
Cu -7.25 0.02 0.01
Cu -7.18 1.78 -1.78
Cu -7.18 1.80 1.80
Cu -5.39 -1.78 0.02
Cu -5.36 0.01 -1.81
Cu -5.40 0.02 1.81
Cu -5.38 1.84 0.03
Cu -3.58 0.03 -0.00
Cu -3.59 1.77 -1.78
Cu -3.62 1.81 1.77
Cu -1.78 -1.79 -0.00
Cu -1.74 0.01 -1.80
Cu -1.79 -0.03 1.77
Cu -1.83 -0.02 5.40
Cu -1.82 1.78 -0.00
Cu -1.80 1.78 3.58
Cu 0.00 -1.80 -1.81
Cu -0.02 -1.78 1.78
Cu -0.01 0.00 -0.02
Cu 0.00 -0.02 3.62
Cu -0.01 1.83 -1.82
Cu -0.01 1.80 1.82
Cu -0.02 3.62 0.04
Cu 1.82 -1.79 0.01
Cu 1.80 0.01 -1.80
Cu 1.79 -0.02 1.81
Cu 1.79 1.82 -0.01
Cu 3.59 -0.03 -0.01
Cu 3.61 1.77 -1.80
Cu 3.61 1.79 1.84
Cu 5.42 -1.79 -0.00
Cu 5.36 -0.00 -1.78
Cu 5.38 -0.04 1.80
Cu 5.40 1.79 -0.01
Cu 7.18 -0.02 0.02

Relaxed (Å):
Cu (-5.34, 1.24, -2.64); Cu (-7.79, 0.76, 3.30); Cu (-6.28, 0.11, -0.66); Cu (-6.61, -0.68, 1.77); Cu (-6.34, 2.53, -0.91); Cu (-4.72, 3.04, 0.78); Cu (-6.73, 1.70, 1.33); Cu (-4.58, 0.49, 1.00); Cu (-3.98, 2.98, -1.48); Cu (-5.39, 0.87, 3.30); Cu (-5.05, -1.88, 0.33); Cu (-4.58, -1.01, -2.09); Cu (-4.40, -1.35, 2.73); Cu (-2.29, 3.70, 0.77); Cu (-3.00, -0.93, -0.35); Cu (-3.01, 0.90, -2.25); Cu (-3.43, 2.12, 2.50); Cu (-2.77, -2.61, 1.36); Cu (-1.93, -1.26, -2.43); Cu (-2.32, -0.19, 1.92); Cu (-2.14, -1.91, 3.65); Cu (-2.57, 1.53, 0.10); Cu (-3.04, 0.34, 4.10); Cu (-0.99, -2.51, -0.43); Cu (-0.42, -1.74, 1.87); Cu (-0.76, -0.13, -0.08); Cu (-0.55, 0.02, 3.61); Cu (-0.59, 0.88, -2.37); Cu (-1.10, 1.93, 2.25); Cu (-1.55, 2.98, -1.71); Cu (1.34, -1.60, 0.20); Cu (0.48, -1.36, -2.09); Cu (0.94, 0.50, 1.62); Cu (-0.10, 2.39, 0.13); Cu (1.38, 0.60, -0.89); Cu (1.05, 2.69, -2.02); Cu (1.10, 2.82, 2.31); Cu (2.92, -1.04, -1.70); Cu (1.71, 0.53, -3.25); Cu (3.22, 0.09, 0.49); Cu (2.35, 2.43, 0.31); Cu (3.41, 1.47, -1.69)


Gate cut from silicon, H58Si40, heated, 1.5 ps at each temperature:

| temperature (K) | bonds left from before heating | pieces | outcome |
| --- | --- | --- | --- |
| 300 | 100% | 1 | holds its shape |
| 700 | 100% | 1 | bends but holds |
| 1100 | 100% | 1 | bends but holds |
| 1600 | 100% | 1 | bends but holds |
| 2200 | 100% | 1 | bends but holds |


Snake cut from copper, Cu28:

Root-mean-square spreads of the atoms along three axes (Å): as cut 5.5 × 1.8 × 1.0, relaxed 2.4 × 1.8 × 1.5

Energy released: 12.4 eV, error not measured

As cut (Å):
Cu -1.81 0.00 -1.79
Cu -1.81 1.78 0.03
Cu -0.01 0.01 -0.01
Cu -0.05 1.78 -1.80
Cu 0.00 3.60 0.01
Cu 1.76 1.81 -0.03
Cu 1.80 3.56 -1.80
Cu 3.61 1.82 -1.77
Cu 3.60 3.60 -0.04
Cu 5.42 1.81 -0.01
Cu 5.36 3.58 -1.80
Cu 7.20 -1.79 -1.78
Cu 7.19 0.01 -0.02
Cu 7.15 1.80 -1.80
Cu 7.21 3.59 0.02
Cu 8.96 -3.58 -1.83
Cu 9.00 -1.75 0.02
Cu 8.95 0.01 -1.83
Cu 9.00 1.81 0.01
Cu 10.78 -3.59 0.01
Cu 10.78 -1.84 -1.81
Cu 12.56 -5.38 -0.03
Cu 12.58 -3.57 -1.83
Cu 12.57 -3.60 1.80
Cu 12.55 -1.79 0.01
Cu 14.38 -5.38 -1.79
Cu 14.36 -3.57 -0.00
Cu 14.36 -1.79 -1.82

Relaxed (Å):
Cu 4.51 -2.09 -1.09
Cu 3.30 -0.91 0.81
Cu 5.71 -1.07 0.75
Cu 4.30 0.29 -1.00
Cu 2.69 1.41 0.35
Cu 4.86 1.10 1.38
Cu 4.61 2.71 -0.52
Cu 5.64 1.53 -2.60
Cu 6.52 3.00 1.14
Cu 6.58 1.27 -0.38
Cu 6.80 3.45 -1.35
Cu 4.91 -0.83 -3.14
Cu 7.40 0.53 1.66
Cu 8.08 1.50 -2.30
Cu 8.71 2.34 -0.06
Cu 7.01 -2.42 -3.07
Cu 6.73 -0.77 -1.52
Cu 7.01 -0.03 -3.96
Cu 10.40 1.15 -1.74
Cu 6.61 -3.13 -0.46
Cu 9.02 -0.66 -2.83
Cu 8.72 -4.08 0.47
Cu 8.73 -2.45 -1.26
Cu 7.90 -1.85 1.17
Cu 8.90 -0.07 -0.31
Cu 10.71 -3.70 -1.00
Cu 10.20 -2.04 0.67
Cu 10.91 -1.23 -1.47


Starfish cut from copper, Cu46:

Root-mean-square spreads of the atoms along three axes (Å): as cut 4.0 × 3.8 × 1.2, relaxed 3.1 × 2.1 × 1.6

Energy released: 24.9 eV, error not measured